One bond to hydrogen stretched or pressed, calculated positions (Å) and forces (meV/Å, ±9). Atoms in the order of the SMILES, hydrogens last

molecule                        bond     relaxed length (Å)  length (Å)  force on H, away from its neighbour (meV/Å)  energy above the relaxed shape (meV)
COC(=O)[C@H]1C=CC2=CC=C[C@H]21  C12–H22  1.097               1.425       -4184                                        942

# COC(=O)[C@H]1C=CC2=CC=C[C@H]21

atom x y z Fx Fy Fz
C1 0.552 0.359 -2.791 8 29 -8
O2 -0.057 0.420 -1.498 -9 -10 14
C3 0.373 1.426 -0.728 47 -40 -48
O4 1.164 2.258 -1.094 -16 -4 24
C5 -0.214 1.360 0.666 41 38 382
C6 -1.718 1.161 0.681 -43 -1 -29
C7 -2.064 -0.110 0.958 -20 5 -23
C8 -0.858 -0.884 1.181 -12 145 323
C9 -0.371 -2.118 0.932 -2 -32 3
C10 1.092 -2.022 0.901 7 19 5
C11 1.487 -0.741 1.089 -24 143 350
C12 0.273 0.079 1.400 169 708 3142
H13 1.628 0.237 -2.692 3 -3 3
H14 0.112 -0.503 -3.278 -8 -9 -7
H15 0.347 1.268 -3.350 -2 -10 4
H16 0.098 2.276 1.163 -11 -5 -34
H17 -2.408 1.961 0.451 14 -8 -1
H18 -3.072 -0.497 0.952 27 7 4
H19 -0.935 -3.007 0.695 2 18 -16
H20 1.752 -2.861 0.741 -5 19 -22
H21 2.506 -0.393 1.159 -7 17 -14
H22 0.324 0.408 2.786 -157 -1026 -4054